## Computed bonds broken and formed (gas phase, 298.15 K, bond dissociation enthalpies in kJ/mol, ±2 kJ/mol)

CC(=O)OC1CC(C=O)C(=O)O1 + C (methane) → CC(C)=O (acetone) + O=CC1CC(O)OC1=O: ΔH 44.4 kJ/mol
  broken: C-O in CC(=O)OC1CC(C=O)C(=O)O1 410.3, C-H in C (methane) 438.0
  formed: C-C in CC(C)=O (acetone) 352.2, O-H in O=CC1CC(O)OC1=O 451.7

CC(=O)OC1CC(C=O)OC1=O + Br (hydrogen bromide) → CC(=O)Br + O=CC1CC(O)C(=O)O1: ΔH 42.9 kJ/mol
  broken: C-O in CC(=O)OC1CC(C=O)OC1=O 419.4, Br-H in Br (hydrogen bromide) 364.7
  formed: C-Br in CC(=O)Br 290.0, O-H in O=CC1CC(O)C(=O)O1 451.2

CC(=O)OC1CC(F)OC1=O + N (ammonia) → CC(=O)ON + O=C1CCC(F)O1: ΔH 146.4 kJ/mol
  broken: O-C in CC(=O)OC1CC(F)OC1=O 337.3, N-H in N (ammonia) 448.6
  formed: O-N in CC(=O)ON 238.4, C-H in O=C1CCC(F)O1 401.1

CC(=O)OC1CC(N)C(=O)O1 + Br (hydrogen bromide) → NBr + CC(=O)OC1CCC(=O)O1: ΔH 87.7 kJ/mol
  broken: N-C in CC(=O)OC1CC(N)C(=O)O1 342.2, Br-H in Br (hydrogen bromide) 364.7
  formed: N-Br in NBr 217.8, C-H in CC(=O)OC1CCC(=O)O1 401.4